Effects of one substituent, computed (isolated molecules, 298.15 K, machine-learned potential, ±2 kJ/mol)

Bond dissociation enthalpy:

substituent: molecule; product; bond dissociation enthalpy (kJ/mol)
bromo: COC(=O)CC(N)CBr; COC(=O)C[C](N)CBr + [H]; 352
chloro: COC(=O)CC(N)CCl; COC(=O)C[C](N)CCl + [H]; 370
tert-butyl: COC(=O)CC(N)CC(C)(C)C; COC(=O)C[C](N)CC(C)(C)C + [H]; 373
mercapto: COC(=O)CC(N)CS; COC(=O)C[C](N)CS + [H]; 375
nitro: COC(=O)CC(N)C[N+](=O)[O-]; COC(=O)C[C](N)C[N+](=O)[O-] + [H]; 376
methylthio: COC(=O)CC(N)CSC; COC(=O)C[C](N)CSC + [H]; 377
dimethylamino: COC(=O)CC(N)CN(C)C; COC(=O)C[C](N)CN(C)C + [H]; 377
amino: COC(=O)CC(N)CN; COC(=O)C[C](N)CN + [H]; 377
isopropyl: COC(=O)CC(N)CC(C)C; COC(=O)C[C](N)CC(C)C + [H]; 378
acetyl: COC(=O)CC(N)CC(C)=O; COC(=O)C[C](N)CC(C)=O + [H]; 379
vinyl: C=CCC(N)CC(=O)OC; C=CC[C](N)CC(=O)OC + [H]; 380
trifluoromethyl: COC(=O)CC(N)CC(F)(F)F; COC(=O)C[C](N)CC(F)(F)F + [H]; 381
methylsulfonyl: COC(=O)CC(N)CS(C)(=O)=O; COC(=O)C[C](N)CS(C)(=O)=O + [H]; 381
acetoxy: COC(=O)CC(N)COC(C)=O; COC(=O)C[C](N)COC(C)=O + [H]; 381
formyl: COC(=O)CC(N)CC=O; COC(=O)C[C](N)CC=O + [H]; 381
carbamoyl: COC(=O)CC(N)CC(N)=O; COC(=O)C[C](N)CC(N)=O + [H]; 381
aminomethyl: COC(=O)CC(N)CCN; COC(=O)C[C](N)CCN + [H]; 382
benzyl: COC(=O)CC(N)CCc1ccccc1; COC(=O)C[C](N)CCc1ccccc1 + [H]; 382
H: COC(=O)CC(C)N; COC(=O)C[C](C)N + [H]; 382
ethyl: CCCC(N)CC(=O)OC; CCC[C](N)CC(=O)OC + [H]; 382
cyclopropyl: COC(=O)CC(N)CC1CC1; COC(=O)C[C](N)CC1CC1 + [H]; 382
fluoro: COC(=O)CC(N)CF; COC(=O)C[C](N)CF + [H]; 382
methyl: CCC(N)CC(=O)OC; CC[C](N)CC(=O)OC + [H]; 382
carboxy: COC(=O)CC(N)CC(=O)O; COC(=O)C[C](N)CC(=O)O + [H]; 383
phenyl: COC(=O)CC(N)Cc1ccccc1; COC(=O)C[C](N)Cc1ccccc1 + [H]; 383
methoxycarbonyl: COC(=O)CC(N)CC(=O)OC; COC(=O)C[C](N)CC(=O)OC + [H]; 383
hydroxymethyl: COC(=O)CC(N)CCO; COC(=O)C[C](N)CCO + [H]; 383
cyano: COC(=O)CC(N)CC#N; COC(=O)C[C](N)CC#N + [H]; 384
acetamido: COC(=O)CC(N)CNC(C)=O; COC(=O)C[C](N)CNC(C)=O + [H]; 384
ethynyl: C#CCC(N)CC(=O)OC; C#CC[C](N)CC(=O)OC + [H]; 384
hydroxy: COC(=O)CC(N)CO; COC(=O)C[C](N)CO + [H]; 386
methoxy: COCC(N)CC(=O)OC; COC[C](N)CC(=O)OC + [H]; 389

substituent: molecule; product; bond dissociation enthalpy (kJ/mol)
dimethylamino: CSCC(=O)C(=O)CN(C)C; [CH2]SC + CN(C)CC(=O)[C]=O; 315
amino: CSCC(=O)C(=O)CN; [CH2]SC + NCC(=O)[C]=O; 321
H: CSCC(=O)C(C)=O; [CH2]SC + CC(=O)[C]=O; 321
4-methoxyphenyl: COc1ccc(CC(=O)C(=O)CSC)cc1; COc1ccc(CC(=O)[C]=O)cc1 + [CH2]SC; 325
4-(trifluoromethyl)phenyl: CSCC(=O)C(=O)Cc1ccc(C(F)(F)F)cc1; [CH2]SC + O=[C]C(=O)Cc1ccc(C(F)(F)F)cc1; 331
4-nitrophenyl: CSCC(=O)C(=O)Cc1ccc([N+](=O)[O-])cc1; [CH2]SC + O=[C]C(=O)Cc1ccc([N+](=O)[O-])cc1; 331

Deprotonation enthalpy:

substituent: molecule; product; deprotonation enthalpy (kJ/mol)
nitro: O=[N+]([O-])CCCCC[N+](=O)[O-]; O=[N+]([O-])[CH-]CCCC[N+](=O)[O-]; 1441
formyl: O=CCCCCC[N+](=O)[O-]; O=C[CH-]CCCC[N+](=O)[O-]; 1467
carboxy: O=C(O)CCCCC[N+](=O)[O-]; O=C(O)[CH-]CCCC[N+](=O)[O-]; 1493
acetyl: CC(=O)CCCCC[N+](=O)[O-]; CC(=O)[CH-]CCCC[N+](=O)[O-]; 1504
methylsulfonyl: CS(=O)(=O)CCCCC[N+](=O)[O-]; CS(=O)(=O)[CH-]CCCC[N+](=O)[O-]; 1504
methoxycarbonyl: COC(=O)CCCCC[N+](=O)[O-]; COC(=O)[CH-]CCCC[N+](=O)[O-]; 1505
carbamoyl: NC(=O)CCCCC[N+](=O)[O-]; NC(=O)[CH-]CCCC[N+](=O)[O-]; 1531
cyano: N#CCCCCC[N+](=O)[O-]; N#C[CH-]CCCC[N+](=O)[O-]; 1532